**Computed proton affinities (isolated molecules, 298.15 K, machine-learned potential, ±2 kJ/mol)**

COC(=O)OCNC(C)=O

ion formed,atom,proton affinity (kJ/mol)
COC(=O)OCNC(C)=[OH+],O,905.9

COC(=O)OCO

ion formed,atom,proton affinity (kJ/mol)
COC(=[OH+])OCO,O,821.2
COC(=O)[OH+]CO,O,732.2
C[OH+]C(=O)OCO,O,728.4

COC(=O)OCS

ion formed,atom,proton affinity (kJ/mol)
COC(=[OH+])OCS,O,816.0
COC(=O)OC[SH2+],S,773.3
COC(=O)[OH+]CS,O,737.0
C[OH+]C(=O)OCS,O,728.6

COC(=O)OC[SiH3]

ion formed,atom,proton affinity (kJ/mol)
COC(=[OH+])OC[SiH3],O,833.4
COC(=O)[OH+]C[SiH3],O,741.8
C[OH+]C(=O)OC[SiH3],O,737.9

COC(=O)OC[Si](C)(C)C

ion formed,atom,proton affinity (kJ/mol)
COC(=[OH+])OC[Si](C)(C)C,O,854.1
COC(=O)[OH+]C[Si](C)(C)C,O,774.1
C[OH+]C(=O)OC[Si](C)(C)C,O,757.0

COC(=O)OCc1ccc(C)cc1

ion formed,atom,proton affinity (kJ/mol)
COC(=[OH+])OCc1ccc(C)cc1,O,855.6
COC(=O)[OH+]Cc1ccc(C)cc1,O,780.5
C[OH+]C(=O)OCc1ccc(C)cc1,O,761.3

COC(=O)OCc1ccc(Cl)cc1

ion formed,atom,proton affinity (kJ/mol)
COC(=[OH+])OCc1ccc(Cl)cc1,O,838.8
COC(=O)[OH+]Cc1ccc(Cl)cc1,O,761.4
C[OH+]C(=O)OCc1ccc(Cl)cc1,O,746.2

COC(=O)OCc1ccc(F)cc1

ion formed,atom,proton affinity (kJ/mol)
COC(=[OH+])OCc1ccc(F)cc1,O,840.8
COC(=O)[OH+]Cc1ccc(F)cc1,O,762.8
C[OH+]C(=O)OCc1ccc(F)cc1,O,747.5

COC(=O)OCc1ccc(OC)cc1

ion formed,atom,proton affinity (kJ/mol)
COC(=[OH+])OCc1ccc(OC)cc1,O,859.4
COC(=O)OCc1ccc([OH+]C)cc1,O,785.1
COc1ccc(COC(=O)[OH+]C)cc1,O,765.4

COC(=O)OCc1ccc([N+](=O)[O-])cc1

ion formed,atom,proton affinity (kJ/mol)
COC(=[OH+])OCc1ccc([N+](=O)[O-])cc1,O,819.6
COC(=O)[OH+]Cc1ccc([N+](=O)[O-])cc1,O,736.6
C[OH+]C(=O)OCc1ccc([N+](=O)[O-])cc1,O,727.0

COC(=O)OCc1ccccc1

ion formed,atom,proton affinity (kJ/mol)
COC(=[OH+])OCc1ccccc1,O,849.4
COC(=O)[OH+]Cc1ccccc1,O,772.0
C[OH+]C(=O)OCc1ccccc1,O,755.2

COC(=O)OCc1ccco1

ion formed,atom,proton affinity (kJ/mol)
COC(=[OH+])OCc1ccco1,O,849.4
COC(=O)[OH+]Cc1ccco1,O,765.5
C[OH+]C(=O)OCc1ccco1,O,750.6